Conformers of C[Si](C)(CF)c1cnsc1S(=O)(=O)N[C@@H]1CCc2c(N)n[nH]c2C1 (calculated, gas phase, atoms numbered as in the SMILES, hydrogens last, ±0.4 kJ/mol)

conformer,shape,ΔE (kJ/mol)
1,C1-Si2-C4-F5 62°; C1-Si2-C6-C7 -141°; S9-C10-S11-O12 -8°; C10-S11-N14-C15 -71°; S11-N14-C15-C16 -155°,0.00
2,C1-Si2-C4-F5 60°; C1-Si2-C6-C7 138°; S9-C10-S11-O12 8°; C10-S11-N14-C15 85°; S11-N14-C15-C16 -68°,6.21
3,C1-Si2-C4-F5 178°; C1-Si2-C6-C7 -104°; S9-C10-S11-O12 18°; C10-S11-N14-C15 67°; S11-N14-C15-C16 -141°,12.16
4,C1-Si2-C4-F5 67°; C1-Si2-C6-C7 -131°; S9-C10-S11-O12 89°; C10-S11-N14-C15 -101°; S11-N14-C15-C16 -169°,15.05
5,C1-Si2-C4-F5 70°; C1-Si2-C6-C7 -118°; S9-C10-S11-O12 -176°; C10-S11-N14-C15 78°; S11-N14-C15-C16 -152°,16.21